Distorted molecules: calculated positions (Å) and forces (eV/Å, ±0.009); atoms in the order of the SMILES, hydrogens last

O=C=CCCC(=O)O

Energy above the relaxed shape: 3.34 eV

| atom | x (Å) | y (Å) | z (Å) | Fx (eV/Å) | Fy (eV/Å) | Fz (eV/Å) |
| --- | --- | --- | --- | --- | --- | --- |
| O1 | -0.67 | -3.56 | 1.04 | -0.28 | -1.39 | 0.00 |
| C2 | -0.28 | -2.47 | 1.04 | -2.95 | -9.13 | 0.01 |
| C3 | 0.05 | -1.33 | 1.04 | 3.55 | 12.39 | -0.44 |
| C4 | -0.88 | -0.14 | 0.69 | 11.48 | 5.96 | 2.01 |
| C5 | -0.56 | 0.61 | -0.68 | 4.42 | -3.81 | 0.64 |
| C6 | 0.86 | 1.28 | -0.71 | -0.47 | -0.58 | 5.82 |
| O7 | 1.52 | 1.43 | 0.40 | -1.92 | -0.34 | -5.17 |
| O8 | 1.21 | 1.71 | -1.90 | -8.63 | -4.00 | -0.91 |
| H9 | 1.08 | -0.98 | 1.21 | -0.67 | -0.63 | 0.01 |
| H10 | -1.74 | -0.37 | 0.58 | -10.75 | -3.02 | -0.63 |
| H11 | -0.74 | 0.79 | 1.53 | -0.57 | -2.89 | -2.03 |
| H12 | -0.43 | -0.22 | -1.47 | -0.83 | 1.42 | 0.65 |
| H13 | -1.24 | 1.34 | -0.86 | -2.07 | 1.63 | -0.86 |
| H14 | 1.97 | 2.04 | -1.79 | 9.68 | 4.39 | 0.90 |

Bond to hydrogen, length, relaxed length, force on H away from its neighbour:
C3–H9 1.10 1.08 -0.83
C4–H10 0.90 1.09 11.16
C4–H11 1.26 1.10 -3.55
C5–H12 1.15 1.10 -1.56
C5–H13 1.01 1.10 2.71
O8–H14 0.84 0.97 10.65

FCCOCOCC(F)(F)F

Energy above the relaxed shape: 1.47 eV

| atom | x (Å) | y (Å) | z (Å) | Fx (eV/Å) | Fy (eV/Å) | Fz (eV/Å) |
| --- | --- | --- | --- | --- | --- | --- |
| F1 | -1.72 | -1.92 | 2.88 | -0.32 | -2.02 | 0.77 |
| C2 | -1.42 | -0.69 | 2.58 | 0.81 | 4.72 | -2.74 |
| C3 | -1.30 | -0.50 | 1.00 | 0.30 | 0.14 | 2.76 |
| O4 | -0.17 | -1.21 | 0.62 | -0.31 | -0.38 | -0.73 |
| C5 | -0.10 | -1.39 | -0.77 | 5.87 | 3.16 | 2.26 |
| O6 | 0.22 | -0.09 | -1.37 | -5.56 | -1.87 | -2.30 |
| C7 | 1.33 | 0.52 | -1.15 | 5.75 | 0.15 | 3.12 |
| C8 | 1.43 | 1.91 | -1.71 | -4.18 | -0.49 | 2.25 |
| F9 | 1.17 | 1.92 | -2.96 | 0.77 | 0.19 | -2.58 |
| F10 | 0.37 | 2.64 | -1.18 | 0.41 | 0.04 | 0.28 |
| F11 | 2.50 | 2.54 | -1.37 | 1.69 | 0.41 | -0.19 |
| H12 | -2.22 | 0.04 | 2.81 | 0.14 | -0.72 | 0.55 |
| H13 | -0.48 | -0.28 | 3.03 | -0.76 | -0.96 | -0.09 |
| H14 | -1.30 | 0.56 | 0.70 | 0.35 | -0.25 | 0.31 |
| H15 | -2.18 | -0.94 | 0.61 | -1.17 | -0.70 | -0.78 |
| H16 | -0.95 | -1.70 | -1.21 | -2.64 | -1.15 | -1.44 |
| H17 | 0.85 | -1.92 | -0.86 | -0.73 | -0.84 | -0.57 |
| H18 | 2.24 | -0.02 | -1.58 | -0.71 | 0.30 | 0.43 |
| H19 | 1.50 | 0.59 | -0.02 | 0.30 | 0.27 | -1.30 |

Bond to hydrogen, length, relaxed length, force on H away from its neighbour:
C2–H12 1.11 1.09 -0.46
C2–H13 1.12 1.09 -1.03
C3–H14 1.10 1.09 -0.32
C3–H15 1.06 1.10 1.55
C5–H16 1.01 1.08 3.21
C5–H17 1.09 1.10 -0.18
C7–H18 1.14 1.10 -0.87
C7–H19 1.14 1.09 -1.22